Reaction energies, calculated (isolated molecules, 298.15 K, machine-learned potential, ±0.7 kcal/mol)

| reaction | heat of reaction (kcal/mol) |
| --- | --- |
| CC(=O)C(C)CC(C)(C)C + ClCl = CC(=O)C(C)C(Cl)C(C)(C)C + Cl | -28.5 |
| CC(=O)C(C)CC(C)(C)C + CO = COC(C)(O)C(C)CC(C)(C)C | -7.0 |
| CSCCC(C)C + C = CC + CCCCSC | 4.2 |
| CSCCC(C)C + OO = CC(C)CCS(C)=O + O | -52.8 |
| NCCC(=O)Nc1cccc(N)c1 + ClCl = NCCC(=O)Nc1cc(N)cc(Cl)c1 + Cl | -30.0 |
| NCCC(=O)Nc1cccc(N)c1 + O[N+](=O)[O-] = NCCC(=O)Nc1ccc([N+](=O)[O-])c(N)c1 + O | -32.9 |